Computed reaction thermochemistry (gas phase, 298.15 K, ±3 kJ/mol):

reaction	type	ΔH (kJ/mol)
FC(F)(F)O[SiH2]Cc1ccc(C(F)(F)F)cc1 + nitric acid, O[N+](=O)[O-] → O=[N+]([O-])c1cc(C[SiH2]OC(F)(F)F)ccc1C(F)(F)F + water, O	nitration of the aromatic ring with nitric acid	-92.1
FC(F)(F)O[SiH2]Cc1ccc(C(F)(F)F)cc1 + chlorine, ClCl → FC(F)(F)O[SiH2]Cc1ccc(C(F)(F)F)c(Cl)c1 + hydrogen chloride, Cl	chlorination of the aromatic ring	-108.8
FC(F)(F)O[SiH2]Cc1ccc(C(F)(F)F)cc1 + methane, C → Cc1ccc(C[SiH2]OC(F)(F)F)cc1 + fluoroform, FC(F)F	exchange of groups with methane	22.0
FC(F)(F)O[SiH2]Cc1ccc(C(F)(F)F)cc1 + chlorine, ClCl → FC(F)(F)O[SiH2]Cc1ccc(C(F)(F)F)cc1Cl + hydrogen chloride, Cl	chlorination of the aromatic ring	-122.1
FC(F)(F)O[SiH2]Cc1ccc(C(F)(F)F)cc1 + nitric acid, O[N+](=O)[O-] → O=[N+]([O-])c1cc(C(F)(F)F)ccc1C[SiH2]OC(F)(F)F + water, O	nitration of the aromatic ring with nitric acid	-121.0
FC(F)(F)O[SiH2]Cc1ccc(C(F)(F)F)cc1 + methane, C → C[SiH2]OC(F)(F)F + Cc1ccc(C(F)(F)F)cc1	exchange of groups with methane	3.6
FC(F)(F)O[SiH2]Cc1ccc(C(F)(F)F)cc1 + chlorine, ClCl → FC(F)(F)O[SiH2]C(Cl)c1ccc(C(F)(F)F)cc1 + hydrogen chloride, Cl	chlorination of a saturated carbon	-108.4
C#CC(C)(C)CC(N)=O + water, O → C#CC(C)(C)CC(=O)O + ammonia, N	hydrolysis of the C(=O)-N bond	9.0
C#CC(C)(C)CC(N)=O + chlorine, ClCl → C#CC(C)(C)C(Cl)C(N)=O + hydrogen chloride, Cl	chlorination of a saturated carbon	-113.9
C#CC(C)(C)CC(N)=O + methane, C → isopropylacetylene, C#CC(C)C + CCC(N)=O	exchange of groups with methane	21.1
C#CC(C)(C)CC(N)=O + chlorine, ClCl → C#CC(C)(CCl)CC(N)=O + hydrogen chloride, Cl	chlorination of a saturated carbon	-115.3
C#CC(C)(C)CC(N)=O + methane, C → acetylene, C#C + CC(C)(C)CC(N)=O	exchange of groups with methane	30.4
C#CC(C)(C)CC(N)=O + hydrogen, [H][H] → C=CC(C)(C)CC(N)=O	hydrogenation of the C#C bond to C=C	-165.4
C=Cc1coc(C(C)=O)n1 + water, O → C=Cc1coc(C(C)(O)O)n1	hydration of the carbonyl group	-19.5
C=Cc1coc(C(C)=O)n1 + bromine, BrBr → CC(=O)c1nc(C(Br)CBr)co1	addition of bromine to the C=C bond	-106.2
C=Cc1coc(C(C)=O)n1 + chlorine, ClCl → C=Cc1coc(C(=O)CCl)n1 + hydrogen chloride, Cl	chlorination of a saturated carbon	-97.9
C=Cc1coc(C(C)=O)n1 + hydroxylamine, NO → C=Cc1coc(C(C)=NO)n1 + water, O	oxime formation	-52.6
C=Cc1coc(C(C)=O)n1 + hydrogen chloride, Cl → CC(=O)c1nc(CCCl)co1	addition of hydrogen chloride to the C=C bond	-53.0
C=Cc1coc(C(C)=O)n1 + nitric acid, O[N+](=O)[O-] → C=Cc1nc(C(C)=O)oc1[N+](=O)[O-] + water, O	nitration of the aromatic ring with nitric acid	-91.2
C=Cc1coc(C(C)=O)n1 + chlorine, ClCl → C=Cc1nc(C(C)=O)oc1Cl + hydrogen chloride, Cl	chlorination of the aromatic ring	-108.2
C=Cc1coc(C(C)=O)n1 + water, O → CC(=O)c1nc(CCO)co1	addition of water to the C=C bond	-34.0
O=Cc1cccc(C(=O)OCO)c1 + methanol, CO → COC(O)c1cccc(C(=O)OCO)c1	addition of methanol to the carbonyl group	-36.2
O=Cc1cccc(C(=O)OCO)c1 + methylamine, CN → CN=Cc1cccc(C(=O)OCO)c1 + water, O	imine formation with methylamine	-24.0
O=Cc1cccc(C(=O)OCO)c1 + hydrogen, [H][H] → O=C(OCO)c1cccc(CO)c1	hydrogenation of the C=O bond	-60.2
O=Cc1cccc(C(=O)OCO)c1 + water, O → O=Cc1cccc(C(=O)O)c1 + OCO	hydrolysis of the C(=O)-O bond	14.9
O=Cc1cccc(C(=O)OCO)c1 + methane, C → formaldehyde, C=O + Cc1cccc(C(=O)OCO)c1	exchange of groups with methane	49.1
O=Cc1cccc(C(=O)OCO)c1 + nitric acid, O[N+](=O)[O-] → O=Cc1cc(C(=O)OCO)cc([N+](=O)[O-])c1 + water, O	nitration of the aromatic ring with nitric acid	-114.8
O=Cc1cccc(C(=O)OCO)c1 + water, O → O=C(OCO)c1cccc(C(O)O)c1	hydration of the carbonyl group	-15.9
O=Cc1cccc(C(=O)OCO)c1 + chlorine, ClCl → O=Cc1cc(Cl)cc(C(=O)OCO)c1 + hydrogen chloride, Cl	chlorination of the aromatic ring	-117.0
COc1ccc(-c2c[nH]c(=O)nc2N)cc1 + nitric acid, O[N+](=O)[O-] → COc1ccc(-c2c[nH]c(=O)nc2N)cc1[N+](=O)[O-] + water, O	nitration of the aromatic ring with nitric acid	-100.0
COc1ccc(-c2c[nH]c(=O)nc2N)cc1 + nitric acid, O[N+](=O)[O-] → COc1ccc(-c2c(N)nc(=O)[nH]c2[N+](=O)[O-])cc1 + water, O	nitration of the aromatic ring with nitric acid	-96.8
COc1ccc(-c2c[nH]c(=O)nc2N)cc1 + chlorine, ClCl → Nc1nc(=O)[nH]cc1-c1ccc(OCCl)cc1 + hydrogen chloride, Cl	chlorination of a saturated carbon	-125.0
COc1ccc(-c2c[nH]c(=O)nc2N)cc1 + chlorine, ClCl → COc1ccc(-c2c[nH]c(=O)nc2N)cc1Cl + hydrogen chloride, Cl	chlorination of the aromatic ring	-114.3
COc1ccc(-c2c[nH]c(=O)nc2N)cc1 + chlorine, ClCl → COc1ccc(-c2c[nH]c(=O)nc2N)c(Cl)c1 + hydrogen chloride, Cl	chlorination of the aromatic ring	-120.2
Cc1ccc2nc(-c3ccccc3)[nH]c2c1 + nitric acid, O[N+](=O)[O-] → Cc1cc2[nH]c(-c3ccccc3)nc2cc1[N+](=O)[O-] + water, O	nitration of the aromatic ring with nitric acid	-121.2
Cc1ccc2nc(-c3ccccc3)[nH]c2c1 + nitric acid, O[N+](=O)[O-] → Cc1ccc2nc(-c3ccccc3[N+](=O)[O-])[nH]c2c1 + water, O	nitration of the aromatic ring with nitric acid	-109.6
Cc1ccc2nc(-c3ccccc3)[nH]c2c1 + chlorine, ClCl → Cc1ccc2nc(-c3cccc(Cl)c3)[nH]c2c1 + hydrogen chloride, Cl	chlorination of the aromatic ring	-121.9
Cc1ccc2nc(-c3ccccc3)[nH]c2c1 + chlorine, ClCl → Cc1cc(Cl)c2nc(-c3ccccc3)[nH]c2c1 + hydrogen chloride, Cl	chlorination of the aromatic ring	-119.5
Cc1ccc2nc(-c3ccccc3)[nH]c2c1 + chlorine, ClCl → ClCc1ccc2nc(-c3ccccc3)[nH]c2c1 + hydrogen chloride, Cl	chlorination of a saturated carbon	-115.3
CCC1CCOC(C(=O)Nc2ccncn2)S1 + hydrogen peroxide, OO → CCC1CCOC(C(=O)Nc2ccncn2)S1=O + water, O	oxidation of the sulfur atom with hydrogen peroxide	-211.9
CCC1CCOC(C(=O)Nc2ccncn2)S1 + methane, C → ethane, CC + CC1CCOC(C(=O)Nc2ccncn2)S1	exchange of groups with methane	10.9
CCC1CCOC(C(=O)Nc2ccncn2)S1 + chlorine, ClCl → CCC1CCOC(C(=O)Nc2cc(Cl)ncn2)S1 + hydrogen chloride, Cl	chlorination of the aromatic ring	-127.8
CCC1CCOC(C(=O)Nc2ccncn2)S1 + water, O → CCC1CCOC(C(=O)O)S1 + Nc1ccncn1	hydrolysis of the C(=O)-N bond	18.8
CCC1CCOC(C(=O)Nc2ccncn2)S1 + chlorine, ClCl → CCC1(Cl)CCOC(C(=O)Nc2ccncn2)S1 + hydrogen chloride, Cl	chlorination of a saturated carbon	-117.0
CCC1CCOC(C(=O)Nc2ccncn2)S1 + methane, C → CCC1CCOC(C)S1 + O=CNc1ccncn1	exchange of groups with methane	25.9
CCC1CCOC(C(=O)Nc2ccncn2)S1 + chlorine, ClCl → CCC1CCOC(C(=O)Nc2ccnc(Cl)n2)S1 + hydrogen chloride, Cl	chlorination of the aromatic ring	-124.2
CCC1CCOC(C(=O)Nc2ccncn2)S1 + nitric acid, O[N+](=O)[O-] → CCC1CCOC(C(=O)Nc2cc([N+](=O)[O-])ncn2)S1 + water, O	nitration of the aromatic ring with nitric acid	-110.2
CC(=O)OCNC(=O)OCN(C)C + water, O → acetic acid, CC(=O)O + CN(C)COC(=O)NCO	hydrolysis of the C(=O)-O bond	14.8
CC(=O)OCNC(=O)OCN(C)C + chlorine, ClCl → CC(=O)OC(Cl)NC(=O)OCN(C)C + hydrogen chloride, Cl	chlorination of a saturated carbon	-106.6
CC(=O)OCNC(=O)OCN(C)C + chlorine, ClCl → CN(C)COC(=O)NCOC(=O)CCl + hydrogen chloride, Cl	chlorination of a saturated carbon	-91.4
CC(=O)OCNC(=O)OCN(C)C + methane, C → ethane, CC + CN(C)COC(=O)NCOC=O	exchange of groups with methane	46.3
CC(=O)OCNC(=O)OCN(C)C + water, O → CC(=O)OCNC(=O)O + CN(C)CO	hydrolysis of the C(=O)-O bond	19.1
CC(=O)OCNC(=O)OCN(C)C + water, O → CC(=O)OCN + CN(C)COC(=O)O	hydrolysis of the C(=O)-N bond	33.6